## Enthalpies of isomers, computed (gas phase, 298.15 K, from a machine-learned potential, ±1 kJ/mol)

### C13H12O2

isomer	ΔH relative to the lowest isomer listed (kJ/mol)
C(=C/c1ccccc1)/OCc1ccco1	0
C(=C\c1ccccc1)/OCc1ccco1	1

### C10H11NO3

isomer	ΔH relative to the lowest isomer listed (kJ/mol)
O=C(CC1CC1)O/N=C\c1ccco1	0
O=C(CC1CC1)O/N=C/c1ccco1	6

### C13H26N4O4S2

isomer	ΔH relative to the lowest isomer listed (kJ/mol)
CC[C@H]1C[C@]2(O)[C@](N)(SC)CC[C@]2(S(N)(=O)=O)N(C)[C@H]1/C=N/O	21
CC[C@H]1C[C@]2(O)[C@](N)(SC)CC[C@]2(S(N)(=O)=O)N(C)[C@@H]1/C=N/O	12
CC[C@H]1C[C@]2(O)[C@@](N)(SC)CC[C@@]2(S(N)(=O)=O)N(C)[C@H]1/C=N/O	41
CC[C@H]1C[C@]2(O)[C@@](S(N)(=O)=O)(CC[C@@]2(N)SC)N(C)[C@H]1/C=N/O	0